Proton affinities (calculated, gas phase, 298.15 K, from a machine-learned potential, ±3 kJ/mol)

**CP(CO)C12NCCC1CNCN2**

ion formed,atom,proton affinity (kJ/mol)
CP(CO)C12NCNCC1CC[NH2+]2,N,989.2
CP(CO)C12NCCC1CNC[NH2+]2,N,984.6
CP(CO)C12NCCC1C[NH2+]CN2,N,961.7
C[PH+](CO)C12NCCC1CNCN2,P,953.9

**CP(CO)OC(=O)OC(CCO)c1cnc(SB(O)O)o1**

ion formed,atom,proton affinity (kJ/mol)
CP(CO)OC(=O)OC(CCO)c1c[nH+]c(SB(O)O)o1,N,930.6
C[PH+](CO)OC(=O)OC(CCO)c1cnc(SB(O)O)o1,P,923.5
CP(CO)OC(=[OH+])OC(CCO)c1cnc(SB(O)O)o1,O,859.4
CP(C[OH2+])OC(=O)OC(CCO)c1cnc(SB(O)O)o1,O,807.6
CP(CO)[OH+]C(=O)OC(CCO)c1cnc(SB(O)O)o1,O,804.6
CP(CO)OC(=O)OC(CC[OH2+])c1cnc(SB(O)O)o1,O,781.7
CP(CO)OC(=O)[OH+]C(CCO)c1cnc(SB(O)O)o1,O,761.1